Torsional profiles of CC[C@@H](S)Cl (calculated, isolated molecules, the rest relaxed at each angle, atoms numbered as in the SMILES, hydrogens last, ±0.1 kcal/mol)

C1-C2-C3-S4 angle (degrees): relative energy (kcal/mol)
- 0: 6.0
- 15: 4.8
- 30: 2.8
- 45: 0.9
- 60: 0.0
- 75: 0.4
- 90: 1.9
- 105: 3.4
- 120: 3.9
- 135: 2.9
- 150: 1.2
- 165: 0.0
- 180: 0.0
- 195: 1.4
- 210: 3.5
- 225: 5.4
- 240: 5.8
- 255: 4.5
- 270: 2.4
- 285: 0.7
- 300: 0.3
- 315: 1.2
- 330: 3.1
- 345: 5.2